Calculated proton affinities of CC(Br)=C=O (isolated molecules, 298.15 K, from a machine-learned potential, ±1.7 kJ/mol)

ion formed: atom, proton affinity (kJ/mol)
CC(Br)=C=[OH+]: O, 675